Computed electron affinities of radicals (gas phase, 298.15 K, from a machine-learned potential, ±2 kJ/mol)

radical: anion; electron affinity (kJ/mol)
- COC(=O)CC(=O)N[O]: COC(=O)CC(=O)N[O-]; 182.7
- COC(=O)CC(=O)[N]O: COC(=O)CC(=O)[N-]O; 260.5
- COC(=O)[CH]C(=O)NO: COC(=O)[CH-]C(=O)NO; 283.4